Geometry and vibrations (calculated, isolated molecules, Å, at the energy minimum)

CSc1cc(P(C)C)c2cc(O[C@@H](C)O)cc(C)c2c1C(C)=O, C18H23O3PS:

Frequencies (harmonic, cm-1): 23, 40, 47, 58, 73, 83, 85, 96, 117, 138, 151, 155, 168, 176, 182, 190, 197, 210, 226, 234, 239, 255, 269, 273, 284, 285, 308, 312, 331, 343, 370, 383, 433, 469, 486, 501, 524, 536, 543, 589, 603, 622, 649, 666, 671, 688, 702, 722, 728, 805, 810, 829, 863, 874, 884, 887, 895, 909, 927, 947, 949, 966, 985, 1000, 1005, 1021, 1040, 1055, 1061, 1079, 1112, 1129, 1161, 1166, 1202, 1243, 1252, 1291, 1312, 1318, 1322, 1332, 1353, 1368, 1373, 1384, 1389, 1417, 1424, 1449, 1450, 1459, 1465, 1471, 1472, 1473, 1478, 1479, 1484, 1493, 1495, 1499, 1502, 1509, 1529, 1586, 1621, 1662, 1756, 3027, 3029, 3044, 3048, 3051, 3056, 3065, 3115, 3116, 3120, 3128, 3128, 3130, 3135, 3137, 3145, 3153, 3154, 3154, 3188, 3206, 3210, 3816
Zero-point energy: 233.7 kcal/mol
Entropy at 298.15 K (vibrations below 60 cm^-1 counted as 60): 707.4 J/(mol K)
Rotational constants (GHz): 0.313, 0.156, 0.112

46
C18H23O3PS
C 0.8323 -0.3507 0.6878
O -1.8786 -2.2332 -3.5322
C 1.5712 -1.8780 -1.0425
H -2.6418 2.8399 -2.6128
S 0.0799 1.9614 3.9735
H 4.1164 0.8028 3.2977
H -1.3425 3.2067 -1.4548
C -0.5227 0.6288 5.0385
C 2.9855 -1.7805 0.9587
H -4.0440 2.1341 1.1179
C -0.4882 -0.6807 -1.3761
C -1.8852 2.4064 -1.9588
C -0.6033 -1.8465 -3.9525
C 0.4468 -1.5685 -1.8317
C -1.2840 0.9032 0.3283
C 2.1319 0.1311 2.8841
C -0.0316 1.1642 2.3907
H -0.9527 -2.2157 -6.0250
C -0.3062 -0.0434 -0.1211
C 0.9535 0.3002 1.9541
C -3.5889 2.5742 0.2320
P -2.7182 1.2934 -0.7480
C -1.1411 1.4632 1.5740
H -1.1880 1.8383 -2.5721
H 2.2738 -2.6022 -1.4321
H -1.5278 0.3395 4.7421
H -0.5455 1.0306 6.0491
H 2.7037 -2.2644 1.8912
H -0.6380 -0.7572 -4.0100
C 1.7783 -1.3129 0.1892
H -4.3909 2.9648 -0.3944
H 0.1521 -0.2217 4.9917
H 2.9059 2.0877 3.0795
O 2.1388 -0.7235 3.7430
C 3.2547 1.1206 2.7171
H 3.6678 -0.9685 1.2039
H 0.7642 -2.1039 -5.5859
H -2.9410 3.4005 0.5268
C -0.2113 -2.4654 -5.2704
H -1.8673 2.1614 1.9635
H 3.5153 1.2381 1.6658
H -0.1599 -3.5491 -5.1638
H -1.3985 -0.5055 -1.9291
O 0.3947 -2.2300 -3.0246
H -1.9077 -3.1939 -3.5163
H 3.5381 -2.4959 0.3542

BrC/C=C\c1cccc(-c2ccccc2)c1, C15H13Br:

Frequencies (harmonic, cm-1): 29, 37, 54, 83, 91, 133, 163, 244, 256, 300, 332, 382, 411, 414, 465, 480, 508, 577, 619, 626, 632, 680, 709, 717, 733, 765, 787, 823, 858, 882, 909, 925, 937, 953, 990, 993, 997, 1006, 1012, 1019, 1035, 1049, 1075, 1104, 1113, 1166, 1173, 1188, 1205, 1208, 1241, 1267, 1293, 1310, 1327, 1349, 1361, 1435, 1449, 1486, 1492, 1517, 1540, 1619, 1631, 1649, 1654, 1686, 3109, 3152, 3172, 3175, 3177, 3179, 3184, 3187, 3187, 3190, 3197, 3203, 3208
Zero-point energy: 146.5 kcal/mol
Entropy at 298.15 K (vibrations below 60 cm^-1 counted as 60): 500.5 J/(mol K)
Rotational constants (GHz): 0.495, 0.284, 0.185

29
C15H13Br
H -3.6172 -1.0145 1.5469
C 2.3850 3.3452 0.0922
C -0.4101 -3.3582 -0.9870
C -0.2691 0.7008 0.5892
C -2.1673 0.4786 2.0734
H -2.6989 0.7918 2.9610
C -0.9651 1.0895 1.7367
C -1.9852 -0.9706 0.1499
C -1.8525 -3.0898 -1.1965
C 1.1931 2.7250 0.4453
H -2.3901 -3.8150 -1.7939
H 4.3315 3.0946 -0.7811
H -0.5581 1.8628 2.3734
H 2.5145 4.4022 0.2775
C 2.0267 0.6369 -0.4023
H -3.6086 -2.0463 -0.8206
H 4.0057 0.6780 -1.2183
Br 0.6448 -2.9000 -2.5831
H 1.9007 -0.4213 -0.5899
C 0.9978 1.3618 0.2065
H -0.2129 -4.4139 -0.8363
H 0.3976 3.3079 0.8891
C 3.2190 1.2568 -0.7549
H -0.2904 -0.6079 -1.1112
C -0.7942 -0.3291 -0.1949
C 3.4039 2.6126 -0.5071
H 0.0175 -2.7735 -0.1807
C -2.6823 -0.5387 1.2818
C -2.5359 -2.0654 -0.6653

CSN1CCO[C@@H](C2CC2)C1, C8H15NOS:

Frequencies (harmonic, cm-1): 61, 72, 107, 128, 150, 176, 226, 267, 288, 320, 366, 419, 429, 457, 513, 587, 700, 740, 782, 833, 861, 886, 925, 944, 960, 962, 973, 988, 1015, 1053, 1076, 1094, 1114, 1133, 1140, 1158, 1201, 1202, 1216, 1224, 1247, 1290, 1308, 1319, 1340, 1356, 1380, 1396, 1418, 1456, 1469, 1476, 1486, 1488, 1496, 1500, 1522, 2960, 2971, 2975, 3005, 3042, 3102, 3104, 3112, 3134, 3136, 3145, 3151, 3168, 3232, 3245
Zero-point energy: 141.8 kcal/mol
Entropy at 298.15 K (vibrations below 60 cm^-1 counted as 60): 444.2 J/(mol K)
Rotational constants (GHz): 1.794, 0.544, 0.459

26
C8H15NOS
H -0.9052 -0.8263 1.1698
C -0.3375 -0.3338 -0.8473
H -1.2629 -1.5665 -3.1036
H -0.0042 -2.8795 -3.1881
N -0.4660 1.2034 1.0406
O 0.5288 0.5701 -1.5193
C 0.2418 1.9085 -1.1591
C 0.4150 2.1240 0.3309
H 1.7652 1.7749 2.9971
H 0.9313 2.5363 -1.7195
H -0.7936 -3.7702 -0.9665
H -2.0548 -2.4606 -0.8984
C -1.0779 -2.7671 -1.2432
S -0.6306 1.4811 2.6969
C -0.6055 -2.2345 -2.5672
H -0.7862 2.1581 -1.4453
C -0.1942 -0.1786 0.6594
H 0.8986 1.3047 4.4653
H 0.8250 -0.4813 0.9409
H 0.1439 3.1433 0.6019
H 1.0070 -2.0352 -1.0684
H 1.4684 1.9555 0.5941
H 1.2756 0.0764 3.2499
C 0.9968 1.1171 3.3969
H -1.3766 -0.1008 -1.1213
C -0.0021 -1.7191 -1.2963

C[S@@](=O)/C=N/OC(=O)CCN, C5H10N2O3S:

Frequencies (harmonic, cm-1): 21, 38, 64, 77, 100, 143, 193, 209, 210, 250, 276, 301, 323, 391, 421, 468, 521, 579, 670, 694, 794, 869, 896, 906, 924, 937, 957, 982, 992, 1076, 1116, 1124, 1127, 1207, 1239, 1280, 1337, 1356, 1396, 1435, 1448, 1455, 1465, 1510, 1638, 1662, 1842, 3013, 3057, 3058, 3094, 3111, 3140, 3169, 3173, 3514, 3599
Zero-point energy: 101.3 kcal/mol
Entropy at 298.15 K (vibrations below 60 cm^-1 counted as 60): 479.2 J/(mol K)
Rotational constants (GHz): 3.393, 0.320, 0.304

21
C5H10N2O3S
N -0.6859 -3.3169 1.6535
H 2.2635 1.1366 -2.4604
C -1.8595 -2.4828 1.4167
S 2.2316 3.1824 -1.2402
O -0.1717 -1.3018 -0.5120
H -2.3440 -2.6723 0.4539
H 0.9423 2.2240 -2.9889
C 1.9854 2.1617 -2.6916
H -1.0040 -0.8008 2.4572
H -2.5889 -2.6893 2.1985
C -1.4798 -1.0163 1.5008
H -0.9630 -4.2759 1.8082
C 1.0670 2.3357 -0.1699
H 0.7092 2.9252 0.6700
H -0.0970 -3.3094 0.8309
N 0.7458 1.1303 -0.3993
H -2.3587 -0.3737 1.4210
O 1.6348 4.5094 -1.5022
O -0.1307 0.6777 0.6078
H 2.6344 2.5802 -3.4565
C -0.5308 -0.6240 0.4027

C#CCOC(=O)c1cccc(C(N)=O)c1, C11H9NO3:

Frequencies (harmonic, cm-1): 23, 49, 67, 69, 106, 136, 155, 208, 227, 291, 308, 314, 330, 382, 416, 443, 453, 510, 562, 572, 624, 648, 677, 689, 691, 741, 779, 794, 843, 899, 946, 971, 995, 1017, 1017, 1020, 1036, 1089, 1114, 1135, 1168, 1186, 1267, 1297, 1319, 1348, 1391, 1409, 1469, 1501, 1520, 1629, 1634, 1656, 1759, 1776, 2192, 3073, 3118, 3197, 3201, 3214, 3223, 3465, 3605, 3739
Zero-point energy: 112.5 kcal/mol
Entropy at 298.15 K (vibrations below 60 cm^-1 counted as 60): 497.7 J/(mol K)
Rotational constants (GHz): 1.716, 0.259, 0.226

24
C11H9NO3
C 0.2245 -4.6378 0.4446
H -2.4847 0.6948 -2.3092
C -0.2789 -5.6697 0.0843
H -0.7251 -6.5788 -0.2340
C 0.3907 1.3070 0.1951
C -0.0333 0.0083 -0.0782
H 0.9541 3.3773 1.6725
C 0.8523 -3.4070 0.9028
C -1.6803 0.8641 -1.6083
H 1.1122 5.0054 1.1416
C 0.6673 -1.1022 0.6155
H -1.7027 3.0104 -1.8309
C -1.2536 2.1576 -1.3425
H 1.2198 1.4339 0.8771
C -1.0730 -0.2164 -0.9778
H 0.7607 -3.2992 1.9821
H 1.9116 -3.3895 0.6525
O 0.1931 -2.3075 0.2556
O 1.5606 -0.9552 1.4132
N 0.9269 4.0427 0.9243
C 0.1866 3.8080 -0.1946
C -0.2211 2.3862 -0.4322
O -0.1136 4.6941 -0.9719
H -1.3943 -1.2266 -1.1812